Computed positions (Å) and forces (eV/Å, ±0.009), distorted molecules. Atoms in the order of the SMILES, hydrogens last

**O=C(O)/C=C/CBr**

Energy above the relaxed shape: 3.504 eV

atom x y z Fx Fy Fz
O1 0.006 -1.118 -2.366 4.881 -0.565 -7.022
C2 -0.605 -1.092 -1.445 -7.954 2.312 11.933
O3 -1.842 -1.624 -1.088 -0.370 -4.114 -6.266
C4 -0.546 -0.194 -0.005 -1.928 -2.629 -0.804
C5 0.549 0.451 0.084 -1.911 2.581 4.059
C6 0.816 1.339 1.205 -0.245 -2.182 2.513
Br7 2.547 0.720 1.725 1.553 -0.207 0.893
H8 -2.122 -2.325 -2.039 0.910 2.846 4.048
H9 -1.245 -0.122 0.902 0.471 -1.011 -1.985
H10 1.004 0.550 -0.754 4.102 0.578 -4.888
H11 0.964 2.341 1.074 0.084 2.488 -0.977
H12 0.187 1.210 2.142 0.406 -0.098 -1.503

**CP(C)c1ccc(C(F)F)s1**

Energy above the relaxed shape: 0.680 eV

atom x y z Fx Fy Fz
C1 -1.666 -0.304 2.337 -0.001 0.012 0.028
P2 0.110 -0.710 2.098 0.009 0.003 -0.030
C3 0.845 0.893 2.615 -0.015 -0.006 0.023
C4 0.243 -0.568 0.293 0.001 -0.062 0.044
C5 0.845 -1.493 -0.523 0.003 -0.039 0.062
C6 0.811 -1.136 -1.895 -0.004 0.025 0.022
C7 0.180 0.058 -2.103 0.648 -0.287 0.309
C8 -0.029 0.716 -3.417 7.463 -1.846 1.114
F9 -1.192 0.921 -3.616 -9.690 1.680 -1.652
F10 0.583 1.930 -3.462 0.901 0.626 0.079
S11 -0.372 0.751 -0.635 0.009 0.020 0.008
H12 -2.279 -1.091 1.905 -0.006 -0.010 -0.003
H13 -1.939 0.650 1.885 -0.003 -0.001 -0.004
H14 -1.870 -0.258 3.407 0.002 0.001 -0.017
H15 1.911 0.889 2.396 0.011 0.002 -0.008
H16 0.718 0.999 3.692 0.003 0.006 0.001
H17 0.380 1.744 2.117 0.000 0.002 -0.005
H18 1.294 -2.397 -0.137 -0.022 0.021 -0.004
H19 1.229 -1.732 -2.694 -0.002 0.032 0.020
H20 0.356 0.109 -4.235 0.694 -0.180 0.012

**C=C[C@@H](Cl)N/C=C\CC#N**

Energy above the relaxed shape: 2.087 eV

atom x y z Fx Fy Fz
C1 0.695 2.045 1.726 0.350 0.651 0.269
C2 0.031 1.074 2.348 -0.450 2.695 -0.512
C3 -0.354 -0.076 1.617 3.421 -7.760 6.250
Cl4 -1.927 -0.768 2.170 -0.901 0.414 -0.458
N5 0.126 -0.430 0.409 -0.836 1.852 -2.918
C6 -0.627 0.275 -0.525 0.292 -0.106 -1.723
C7 -0.556 0.132 -1.853 -0.143 0.135 -0.074
C8 0.376 -0.810 -2.574 -0.025 -0.002 -0.009
C9 0.360 -2.167 -2.020 0.017 0.055 -0.011
N10 0.359 -3.206 -1.512 -0.008 -0.023 0.035
H11 1.113 1.906 0.740 -0.175 0.060 -0.078
H12 0.835 3.003 2.205 0.356 -0.078 0.106
H13 -0.377 1.225 3.338 -0.034 -0.209 -0.091
H14 0.395 -1.032 2.337 -1.716 2.392 -1.348
H15 0.360 -1.375 0.145 -0.125 -0.096 0.638
H16 -1.302 1.006 -0.103 -0.022 0.025 -0.048
H17 -1.196 0.750 -2.461 -0.009 -0.007 -0.046
H18 1.408 -0.455 -2.529 0.009 0.006 0.002
H19 0.108 -0.875 -3.627 0.000 -0.001 0.015

**NC/C(O)=C/c1ccncc1**

Energy above the relaxed shape: 0.581 eV

atom x y z Fx Fy Fz
N1 -3.754 0.003 0.552 9.071 -5.203 -2.525
C2 -2.639 0.842 -0.030 -1.204 0.193 0.524
C3 -1.272 0.289 0.288 -0.405 -0.238 0.098
O4 -1.203 -0.316 1.494 -0.129 -0.049 0.051
C5 -0.221 0.429 -0.536 -0.046 0.017 -0.037
C6 1.156 -0.003 -0.330 -0.013 0.008 0.051
C7 1.637 -0.608 0.837 -0.019 0.013 -0.020
C8 2.973 -0.977 0.904 0.026 -0.012 0.004
N9 3.862 -0.799 -0.078 -0.022 0.015 -0.012
C10 3.399 -0.217 -1.189 0.022 -0.012 0.023
C11 2.085 0.191 -1.358 -0.005 0.012 -0.024
H12 -3.808 -0.851 -0.063 -0.523 1.348 1.182
H13 -4.530 0.419 0.663 -6.917 3.825 0.667
H14 -2.744 1.805 0.472 0.147 0.123 -0.083
H15 -2.730 1.009 -1.104 -0.022 -0.043 0.044
H16 -2.130 -0.448 1.759 0.046 0.024 0.057
H17 -0.427 0.931 -1.473 -0.004 -0.011 -0.002
H18 0.985 -0.787 1.676 0.005 -0.004 0.003
H19 3.353 -1.446 1.803 0.002 -0.002 -0.001
H20 4.119 -0.069 -1.984 -0.005 0.000 0.001
H21 1.783 0.658 -2.286 -0.002 -0.003 0.000

**CC(=O)Cc1ccc(-c2ccc(F)cc2)cc1**

Energy above the relaxed shape: 0.250 eV

atom x y z Fx Fy Fz
C1 4.270 1.277 -0.922 -4.418 0.105 -4.214
C2 3.956 -0.146 -1.410 0.719 0.424 0.726
O3 4.651 -1.067 -1.044 -0.085 -0.245 -0.128
C4 2.751 -0.380 -2.308 0.049 0.278 0.041
C5 1.487 -0.319 -1.488 -0.039 0.001 0.018
C6 1.202 -1.338 -0.578 0.027 0.014 -0.010
C7 0.063 -1.283 0.211 -0.021 -0.024 0.013
C8 -0.825 -0.207 0.121 0.002 0.012 -0.003
C9 -2.035 -0.150 0.968 -0.005 -0.009 0.020
C10 -2.003 -0.604 2.290 0.042 -0.005 -0.009
C11 -3.133 -0.554 3.096 -0.004 -0.004 0.010
C12 -4.302 -0.043 2.563 -0.006 -0.003 0.014
F13 -5.399 0.009 3.337 0.003 0.001 -0.009
C14 -4.378 0.416 1.262 0.001 -0.002 0.002
C15 -3.238 0.358 0.470 0.001 0.001 -0.008
C16 -0.536 0.811 -0.790 0.019 -0.025 0.002
C17 0.604 0.753 -1.583 0.009 -0.011 0.008
H18 3.288 1.724 -0.608 0.977 -0.264 0.087
H19 4.524 1.857 -1.850 0.120 -0.341 0.882
H20 4.981 1.306 -0.222 2.619 0.056 2.569
H21 2.721 0.380 -3.091 -0.015 -0.005 0.006
H22 2.867 -1.359 -2.767 0.047 -0.002 0.015
H23 1.879 -2.178 -0.492 -0.005 0.000 0.000
H24 -0.154 -2.097 0.891 0.005 0.005 -0.004
H25 -1.077 -0.983 2.701 -0.026 0.014 -0.004
H26 -3.114 -0.895 4.121 -0.002 0.003 -0.002
H27 -5.314 0.797 0.881 -0.004 0.006 -0.003
H28 -3.291 0.693 -0.556 -0.001 -0.001 -0.011
H29 -1.195 1.665 -0.863 -0.012 0.018 -0.005
H30 0.811 1.556 -2.279 0.004 0.006 -0.006

**COC(CCC(C)=O)(OC)C(N)=O**

Energy above the relaxed shape: 0.567 eV

atom x y z Fx Fy Fz
C1 0.646 -0.005 -2.203 -3.254 -1.559 -0.577
O2 -0.011 0.248 -0.976 0.887 -0.250 1.404
C3 0.808 -0.047 0.192 -0.688 0.455 -2.212
C4 -0.077 0.236 1.389 1.728 1.572 0.025
C5 -1.395 -0.420 1.326 -2.232 0.785 0.734
C6 -2.387 0.404 0.479 -0.011 0.353 -0.201
C7 -3.291 -0.379 -0.479 -0.184 0.786 1.929
O8 -2.437 1.619 0.593 -0.060 -0.935 -0.108
O9 2.014 0.689 0.087 -0.458 0.494 0.922
C10 1.847 2.110 0.136 -1.688 0.446 0.702
C11 1.232 -1.512 0.173 -0.045 -0.937 -0.334
N12 2.488 -1.747 0.639 -2.913 0.401 -0.295
O13 0.469 -2.394 -0.211 0.537 0.561 0.392
H14 -0.088 0.320 -2.958 0.411 0.008 0.173
H15 0.751 -1.086 -2.352 0.357 0.192 0.091
H16 1.522 0.511 -2.332 2.204 1.196 -0.080
H17 -0.166 1.349 1.459 -0.228 -0.933 0.093
H18 0.519 -0.103 2.221 0.020 -0.039 0.648
H19 -1.359 -1.419 0.968 0.169 -0.848 -0.298
H20 -1.878 -0.443 2.344 0.536 -0.001 -0.804
H21 -3.992 0.310 -0.930 -0.046 -0.040 -0.249
H22 -3.826 -1.137 0.114 0.104 0.145 -0.272
H23 -2.658 -0.873 -1.167 0.532 -0.527 -0.900
H24 0.968 2.416 -0.479 0.732 -0.264 0.227
H25 1.639 2.540 1.165 0.470 -0.842 -0.950
H26 2.744 2.538 -0.249 0.573 0.226 -0.256
H27 2.810 -2.646 0.575 0.931 -2.274 -0.097
H28 3.075 -0.998 0.744 1.618 1.828 0.291